Reaction thermochemistry (computed, isolated molecules, 298.15 K, ±3 kJ/mol)

reaction: type; reaction enthalpy (kJ/mol)
- NS(=O)(=O)C1CCC1=O + [H][H] (hydrogen) → NS(=O)(=O)C1CCC1O: reverse of the loss of hydrogen from the alcohol; -70.0
- CC(O)C(C)S(N)(=O)=O → NS(=O)(=O)C1CCC1O + [H][H] (hydrogen): reverse of the opening of the four-membered ring with hydrogen; 143.3
- NS(=O)(=O)C1=CCC1 + O (water) → NS(=O)(=O)C1CCC1O: reverse of the loss of water; -85.4
- NS(=O)(=O)C1CC(Cl)C1O + Cl (hydrogen chloride) → NS(=O)(=O)C1CCC1O + ClCl (chlorine): reverse of the chlorination of a saturated carbon; 125.3
- NS(=O)(=O)C1CCC(Cl)C1 + Cl (hydrogen chloride) → NS(=O)(=O)C1CCCC1 + ClCl (chlorine): reverse of the chlorination of a saturated carbon; 132.9
- NS(=O)(=O)C1(Cl)CCCC1 + Cl (hydrogen chloride) → NS(=O)(=O)C1CCCC1 + ClCl (chlorine): reverse of the chlorination of a saturated carbon; 115.9
- NS(=O)(=O)C1CCC(Cl)N1 + Cl (hydrogen chloride) → NS(=O)(=O)C1CCCN1 + ClCl (chlorine): reverse of the chlorination of a saturated carbon; 150.5
- NS(=O)(=O)C1CC(Cl)CN1 + Cl (hydrogen chloride) → NS(=O)(=O)C1CCCN1 + ClCl (chlorine): reverse of the chlorination of a saturated carbon; 123.5
- NS(=O)(=O)C1CCC(Cl)O1 + Cl (hydrogen chloride) → NS(=O)(=O)C1CCCO1 + ClCl (chlorine): reverse of the chlorination of a saturated carbon; 140.7
- NS(=O)(=O)C1(Cl)CCCO1 + Cl (hydrogen chloride) → NS(=O)(=O)C1CCCO1 + ClCl (chlorine): reverse of the chlorination of a saturated carbon; 126.9